**Calculated vibrations (gas phase, harmonic)**

CC(C)[C@H]1CC[C@H](S(N)(=O)=O)C1, C8H17NO2S

Frequencies (harmonic, cm-1): 33, 55, 81, 119, 162, 187, 204, 234, 244, 248, 272, 350, 362, 373, 417, 430, 471, 517, 530, 573, 634, 655, 726, 828, 866, 896, 904, 930, 937, 952, 968, 979, 998, 1022, 1087, 1097, 1114, 1129, 1155, 1177, 1186, 1203, 1231, 1257, 1278, 1298, 1303, 1309, 1351, 1357, 1357, 1364, 1401, 1406, 1410, 1423, 1490, 1492, 1495, 1501, 1510, 1513, 1520, 1593, 2993, 3014, 3027, 3029, 3031, 3043, 3067, 3098, 3100, 3105, 3108, 3113, 3118, 3119, 3128, 3537, 3648
Zero-point energy: 666.6 kJ/mol
Entropy at 298.15 K (vibrations below 60 cm^-1 counted as 60): 474.8 J/(mol K)
Rotational constants (GHz): 1.715, 0.461, 0.414

CN[C@@H]1CC[C@@H](C(C)C)CC1, C10H21N

Frequencies (harmonic, cm-1): 51, 62, 95, 161, 193, 227, 234, 248, 250, 258, 283, 332, 383, 418, 455, 474, 490, 512, 599, 784, 790, 807, 843, 899, 913, 929, 957, 971, 980, 993, 1052, 1058, 1065, 1084, 1110, 1113, 1136, 1166, 1178, 1191, 1214, 1228, 1257, 1266, 1287, 1321, 1325, 1340, 1346, 1361, 1371, 1389, 1401, 1405, 1406, 1416, 1424, 1460, 1484, 1491, 1494, 1495, 1498, 1504, 1508, 1508, 1514, 1518, 1528, 2897, 2963, 2982, 3006, 3017, 3021, 3024, 3029, 3030, 3036, 3060, 3071, 3078, 3081, 3087, 3104, 3106, 3108, 3116, 3126, 3518
Zero-point energy: 789.3 kJ/mol
Entropy at 298.15 K (vibrations below 60 cm^-1 counted as 60): 453.6 J/(mol K)
Rotational constants (GHz): 2.523, 0.520, 0.486

CC(=O)Nc1cccc(NC[N+](=O)[O-])c1, C9H11N3O3

Frequencies (harmonic, cm-1): 27, 31, 41, 46, 66, 82, 126, 192, 254, 258, 305, 325, 354, 414, 455, 501, 515, 527, 542, 561, 603, 628, 643, 677, 698, 730, 777, 778, 865, 879, 900, 957, 972, 976, 1011, 1030, 1057, 1058, 1133, 1179, 1194, 1243, 1270, 1274, 1299, 1339, 1356, 1378, 1404, 1405, 1459, 1478, 1493, 1498, 1515, 1564, 1578, 1626, 1655, 1666, 1762, 3054, 3111, 3129, 3168, 3176, 3178, 3197, 3211, 3238, 3624, 3639
Zero-point energy: 534.5 kJ/mol
Entropy at 298.15 K (vibrations below 60 cm^-1 counted as 60): 508.7 J/(mol K)
Rotational constants (GHz): 1.381, 0.279, 0.250

NC(=O)c1cc(-c2ccccc2)[nH]n1, C10H9N3O

Frequencies (harmonic, cm-1): 40, 54, 79, 93, 171, 195, 210, 276, 315, 408, 411, 454, 500, 534, 544, 589, 625, 660, 672, 700, 706, 712, 776, 789, 850, 858, 932, 981, 989, 1000, 1008, 1017, 1050, 1073, 1099, 1101, 1174, 1176, 1202, 1209, 1294, 1322, 1343, 1359, 1436, 1462, 1495, 1518, 1532, 1608, 1621, 1631, 1662, 1762, 3174, 3185, 3194, 3202, 3212, 3282, 3607, 3667, 3752
Zero-point energy: 469.8 kJ/mol
Entropy at 298.15 K (vibrations below 60 cm^-1 counted as 60): 452.5 J/(mol K)
Rotational constants (GHz): 2.397, 0.319, 0.286

C=CCCN(C)/C=C/CN, C8H16N2

Frequencies (harmonic, cm-1): 38, 59, 72, 102, 127, 132, 188, 252, 259, 283, 303, 356, 371, 438, 475, 516, 587, 649, 785, 807, 848, 881, 938, 941, 954, 969, 1003, 1024, 1044, 1046, 1098, 1144, 1148, 1154, 1176, 1235, 1245, 1292, 1305, 1313, 1320, 1328, 1377, 1396, 1412, 1433, 1458, 1460, 1487, 1493, 1503, 1515, 1526, 1649, 1694, 1711, 2977, 2982, 3027, 3038, 3045, 3072, 3080, 3094, 3127, 3137, 3143, 3145, 3186, 3234, 3496, 3588
Zero-point energy: 614.2 kJ/mol
Entropy at 298.15 K (vibrations below 60 cm^-1 counted as 60): 459.3 J/(mol K)
Rotational constants (GHz): 2.320, 0.511, 0.458